## Deprotonation enthalpies of c1ccc(Cc2ccc3cc[nH]c3c2)cc1 (calculated, gas phase, 298.15 K, ±0.03 eV)

ion formed	atom	deprotonation enthalpy (eV)
c1ccc(Cc2ccc3cc[n-]c3c2)cc1	N	15.066